**Calculated tautomers (isolated molecules, 298.15 K, ±0.02 eV)**

tautomer A: tautomer B, ΔH (A to B) (eV), ΔG (A to B) (eV), B at equilibrium (%)
- O=c1cc(C(F)F)[nH]c(=O)[nH]1: O=C1N=C(O)CC(C(F)F)=N1, 1.231, 1.214, <1
- O=c1cc(C(F)F)[nH]c(=O)[nH]1: O=c1nc(O)cc(C(F)F)[nH]1, 0.499, 0.506, <1
- O=c1cc(C(F)F)[nH]c(=O)[nH]1: Oc1cc(C(F)F)nc(O)n1, 0.426, 0.445, <1
- O=c1cc(C(F)F)[nH]c(=O)[nH]1: O=C1CC(C(F)F)=NC(O)=N1, 1.288, 1.271, <1
- O=c1cc(C2CC2)[nH]c(=O)[nH]1: O=c1cc(C2CC2)[nH]c(O)n1, 0.767, 0.759, <1
- O=c1cc(C2CC2)[nH]c(=O)[nH]1: O=c1cc(C2CC2)nc(O)[nH]1, 0.446, 0.455, <1
- O=c1cc(C2CC2)[nH]c(=O)[nH]1: O=C1CC(=C2CC2)NC(=O)N1, 0.823, 0.790, <1
- O=c1cc(C2CC2)[nH]c(=O)[nH]1: Oc1cc(C2CC2)nc(O)n1, 0.448, 0.465, <1
- O=c1cc(C2CO2)[nH]c(=O)[nH]1: O=c1nc(C2CO2)cc(O)[nH]1, 0.837, 0.829, <1
- O=c1cc(C2CO2)[nH]c(=O)[nH]1: O=c1nc(O)cc(C2CO2)[nH]1, 0.488, 0.491, <1
- O=c1cc(C2CO2)[nH]c(=O)[nH]1: O=c1cc(C2CO2)[nH]c(O)n1, 0.748, 0.745, <1
- O=c1cc(C2CO2)[nH]c(=O)[nH]1: O=C1CC(C2CO2)=NC(=O)N1, 0.653, 0.615, <1